Computed isomers (isolated molecules, 298.15 K, ±0.5 kcal/mol)

C11H18BrFN6O4S

isomer: relative enthalpy (kcal/mol)
CS(=O)(=O)c1nc(/C=N\O)[nH]c1CN(CCO)[C@@]1(F)NNC[C@H]1Br: 0.0
CS(=O)(=O)c1nc(/C=N/O)[nH]c1CN(CCO)[C@@]1(F)NNC[C@H]1Br: 2.2
CS(=O)(=O)c1nc(/C=N\O)[nH]c1CN(CCO)[C@@]1(F)NNC[C@@H]1Br: 2.3
CS(=O)(=O)c1nc(/C=N/O)[nH]c1CN(CCO)[C@@]1(F)NNC[C@@H]1Br: 2.7

C11H13FO2

CC(C)(C)c1cccc(F)c1C(=O)O: 0.0
CC(=O)CC[C@@H](O)c1ccc(F)cc1: 10.7
C=C(C)CC(O)(O)c1ccc(F)cc1: 16.0
CC(C)c1cc(F)c(C=O)cc1CO: 18.1
COc1ccc([C@@H](F)CC(C)=O)cc1: 20.2
O=CC[C@@H](CCF)Oc1ccccc1: 27.0